# Heats of reaction (computed, isolated molecules, 298.15 K, ±3 kJ/mol)

reaction                                                                                            type                                                ΔH (kJ/mol)
CC(=O)NCC=CCCN + chlorine (ClCl) → NCCC=CCNC(=O)CCl + hydrogen chloride (Cl)                        chlorination of a saturated carbon                  -107
CC(=O)NCC=CCCN + bromine (BrBr) → CC(=O)NCC(Br)C(Br)CCN                                             addition of bromine to the C=C bond                 -119
CC(=O)NCC=CCCN + water (O) → acetic acid (CC(=O)O) + NCC=CCCN                                       hydrolysis of the C(=O)-N bond                      31
CC(=O)NCC=CCCN + hydrogen chloride (Cl) → CC(=O)NCC(Cl)CCCN                                         addition of hydrogen chloride to the C=C bond       -61
O=C(C=CCc1ccccc1)OCC1CC1 + chlorine (ClCl) → O=C(C=CCc1cccc(Cl)c1)OCC1CC1 + hydrogen chloride (Cl)  chlorination of the aromatic ring                   -123
O=C(C=CCc1ccccc1)OCC1CC1 + 1,3-butadiene (C=CC=C) → O=C(OCC1CC1)C1CC=CCC1Cc1ccccc1                  Diels-Alder reaction with 1,3-butadiene             -163
O=C(C=CCc1ccccc1)OCC1CC1 + chlorine (ClCl) → O=C(C=CCc1ccccc1)OCC1CC1Cl + hydrogen chloride (Cl)    chlorination of a saturated carbon                  -117
O=C(C=CCc1ccccc1)OCC1CC1 + hydrogen ([H][H]) → O=C(CCCc1ccccc1)OCC1CC1                              hydrogenation of the C=C bond                       -115
O=CCNC(=O)CC=O + water (O) → O=CCNC(=O)CC(O)O                                                       hydration of the carbonyl group                     -40
O=CCNC(=O)CC=O + water (O) → NCC=O + O=CCC(=O)O                                                     hydrolysis of the C(=O)-N bond                      32
O=CCNC(=O)CC=O + hydrogen cyanide (C#N) → N#CC(O)CNC(=O)CC=O                                        addition of hydrogen cyanide to the carbonyl group  -60
O=CCNC(=O)CC=O + hydrogen ([H][H]) → O=CCC(=O)NCCO                                                  hydrogenation of the C=O bond                       -81